## Electron affinities of radicals, calculated (gas phase, 298.15 K, machine-learned potential, ±0.02 eV)

| radical | anion | electron affinity (eV) |
| --- | --- | --- |
| COCSS[CH]C=O | COCSS[CH-]C=O | 2.560 |